# Calculated geometry (isolated molecules, Å, at the energy minimum)

20
C9H4ClF4NO
C 0.000 0.024 -3.278
C -1.743 0.317 -0.076
N 0.915 -0.401 -2.335
C 0.102 -0.460 1.246
C 1.229 0.152 3.190
F -2.252 0.817 -3.208
F 0.464 1.222 3.403
O 0.584 -0.817 2.511
F 1.589 -0.347 4.357
C -0.962 0.159 -1.228
H -1.806 0.120 2.057
Cl -3.362 0.895 -0.198
H 1.852 -0.694 -2.534
C -1.216 0.008 1.160
H 1.922 -1.017 0.267
F 2.324 0.576 2.556
C -1.145 0.365 -2.626
H 0.231 0.051 -4.327
C 0.360 -0.325 -1.088
C 0.915 -0.645 0.152

Structure: Fc1c[nH]c2cc(OC(F)(F)F)cc(Cl)c12